**Conformers (calculated, isolated molecules, atoms numbered as in the SMILES, hydrogens last, from a machine-learned potential, ±0.1 kcal/mol)**

C1CC[C@@H]2NC[C@H]3CCNC[C@@H]3[C@@H]2C1:

conformer: shape | energy above the lowest (kcal/mol)
- 1: differs in other angles | 0.00
- 2: differs in other angles | 5.41
- 3: differs in other angles | 5.42
- 4: differs in other angles | 6.51
- 5: differs in other angles | 6.95

C[S@@](=O)C[C@@H](CN)c1ccco1:

- 1: C1-S2-C4-C5 171°; S2-C4-C5-C6 57°; C4-C5-C6-N7 51°; C5-C6-N7-H21 159°; C4-C5-C8-C9 -96°; hydrogen bond N7-H···O3 2.20 Å | 0.00
- 2: C1-S2-C4-C5 -170°; S2-C4-C5-C6 170°; C4-C5-C6-N7 54°; C5-C6-N7-H21 64°; C4-C5-C8-C9 119° | 0.17
- 3: C1-S2-C4-C5 -171°; S2-C4-C5-C6 169°; C4-C5-C6-N7 60°; C5-C6-N7-H21 -66°; C4-C5-C8-C9 125° | 1.05
- 4: C1-S2-C4-C5 89°; S2-C4-C5-C6 171°; C4-C5-C6-N7 -174°; C5-C6-N7-H21 -65°; C4-C5-C8-C9 118° | 1.08
- 5: C1-S2-C4-C5 -170°; S2-C4-C5-C6 172°; C4-C5-C6-N7 -175°; C5-C6-N7-H21 -172°; C4-C5-C8-C9 114° | 1.64